Calculated geometry and vibrations (gas phase, Å, at the energy minimum)

C=Cc1c(C)noc1[C@H](C(=O)[C@H]1C[C@](F)(SC)CS1)S(N)(=O)=O, C13H17FN2O4S3:

Vibrational wavenumbers, cm⁻¹: 12, 21, 30, 46, 57, 64, 71, 84, 90, 113, 124, 132, 139, 150, 162, 182, 194, 219, 228, 240, 256, 268, 281, 288, 333, 338, 362, 372, 392, 441, 455, 486, 494, 497, 537, 553, 583, 612, 634, 635, 648, 690, 719, 741, 743, 752, 777, 780, 804, 843, 897, 912, 926, 929, 954, 958, 979, 987, 1007, 1013, 1026, 1033, 1054, 1068, 1068, 1088, 1096, 1122, 1138, 1161, 1200, 1214, 1219, 1241, 1250, 1267, 1309, 1317, 1328, 1341, 1358, 1392, 1402, 1425, 1439, 1475, 1476, 1487, 1491, 1492, 1494, 1505, 1549, 1612, 1664, 1694, 1770, 3051, 3055, 3070, 3076, 3085, 3090, 3120, 3131, 3139, 3148, 3151, 3155, 3157, 3158, 3248, 3512, 3616
Zero-point energy: 8.150 eV
Entropy at 298.15 K (vibrations below 60 cm^-1 counted as 60): 702.8 J/(mol K)
Rotational constants (GHz): 0.359, 0.127, 0.113

40
C13H17FN2O4S3
C 1.4931 -3.1292 0.1255
C 1.8620 -2.9115 -1.1391
C 1.2053 -1.9849 -2.0580
C 0.9066 -2.2204 -3.4378
C 1.1410 -3.4656 -4.2172
N 0.3585 -1.1767 -4.0007
O 0.2863 -0.1968 -3.0073
C 0.7934 -0.7022 -1.8668
C 0.9249 0.2043 -0.7020
C -0.3500 0.9338 -0.2675
O -1.0107 1.5539 -1.0654
C -0.6733 0.8689 1.2056
C -1.8044 1.7928 1.6106
C -2.4947 1.1577 2.8038
F -3.7174 1.7864 3.0015
S -1.5403 1.1995 4.3313
C -1.3319 2.9788 4.5297
C -2.7417 -0.2977 2.4240
S -1.2408 -0.8506 1.5704
S 2.1607 1.5072 -0.9944
N 1.6602 2.3584 -2.2790
O 3.3745 0.8600 -1.3537
O 2.0551 2.3525 0.1510
H 0.6251 -2.6503 0.5578
H 2.0488 -3.8121 0.7509
H 2.7108 -3.4521 -1.5423
H 2.2025 -3.7097 -4.2353
H 0.6133 -4.3030 -3.7634
H 0.7922 -3.3342 -5.2373
H 1.3529 -0.3611 0.1273
H 0.2343 1.0524 1.7801
H -2.5289 1.8602 0.7981
H -1.4406 2.7955 1.8240
H -0.9574 3.1248 5.5397
H -0.6100 3.3839 3.8256
H -2.2907 3.4804 4.4320
H -3.6045 -0.3375 1.7625
H -2.9134 -0.9304 3.2919
H 1.7111 1.8198 -3.1340
H 0.7380 2.7547 -2.1421

C=Cc1c(C)noc1[C@H](C(=O)[C@@H]1C[C@@](F)(SC)CS1)S(N)(=O)=O, C13H17FN2O4S3:

Vibrational wavenumbers, cm⁻¹: 15, 24, 33, 44, 49, 57, 75, 88, 114, 118, 124, 129, 137, 165, 166, 170, 215, 233, 240, 262, 269, 274, 281, 306, 332, 350, 359, 379, 394, 428, 457, 475, 491, 504, 513, 558, 590, 628, 634, 638, 665, 700, 716, 740, 746, 756, 759, 788, 809, 839, 901, 914, 922, 941, 955, 976, 977, 985, 1016, 1017, 1025, 1032, 1059, 1067, 1068, 1082, 1096, 1120, 1123, 1164, 1209, 1216, 1244, 1255, 1266, 1288, 1302, 1309, 1311, 1332, 1350, 1360, 1402, 1424, 1440, 1475, 1476, 1484, 1490, 1491, 1496, 1507, 1546, 1606, 1664, 1686, 1781, 3030, 3046, 3052, 3054, 3072, 3077, 3107, 3120, 3145, 3148, 3150, 3154, 3155, 3157, 3248, 3501, 3618
Zero-point energy: 8.153 eV
Entropy at 298.15 K (vibrations below 60 cm^-1 counted as 60): 696.3 J/(mol K)
Rotational constants (GHz): 0.288, 0.151, 0.127

40
C13H17FN2O4S3
C -1.0939 -3.2742 -0.6797
C 0.1639 -2.8824 -0.4503
C 0.5963 -2.1545 0.7380
C 1.8243 -2.3153 1.4571
C 2.9209 -3.2808 1.1777
N 1.9065 -1.4917 2.4687
O 0.7312 -0.7350 2.4467
C -0.0240 -1.1477 1.4102
C -1.2935 -0.4219 1.1684
C -1.0940 1.1022 1.2118
O -1.1810 1.7267 2.2383
C -0.8100 1.7259 -0.1351
C 0.3982 1.1122 -0.8454
C 0.8126 2.1200 -1.9080
F 2.0894 1.8119 -2.3669
S -0.3613 1.9976 -3.2659
C 0.0789 3.4342 -4.2581
C 0.8758 3.4723 -1.2113
S -0.4960 3.5163 -0.0232
S -2.6153 -0.9333 2.2958
N -2.1389 -0.5515 3.7940
O -2.6740 -2.3560 2.2177
O -3.7273 -0.1137 1.9565
H -1.3472 -3.7889 -1.5949
H -1.8772 -3.1214 0.0509
H 0.9355 -3.1118 -1.1765
H 3.3379 -3.1094 0.1860
H 2.5443 -4.3019 1.2105
H 3.7097 -3.1673 1.9158
H -1.6691 -0.7218 0.1874
H -1.7058 1.5611 -0.7418
H 0.1769 0.1389 -1.2844
H 1.2369 1.0052 -0.1540
H 1.1521 3.4632 -4.4261
H -0.2697 4.3576 -3.8037
H -0.4233 3.3010 -5.2130
H 1.8292 3.5355 -0.6897
H 0.7936 4.3081 -1.8996
H -1.9220 0.4362 3.8712
H -1.3908 -1.1456 4.1249